Enthalpies of homolysis, calculated (isolated molecules, 298.15 K, from a machine-learned potential, ±0.5 kcal/mol):

CC(=O)OCCc1cccs1:

bond  radicals formed                            enthalpy of homolysis (kcal/mol)
C-C   methyl radical, [CH3] + O=[C]OCCc1cccs1    94.0
C-O   acetyl radical, C[C]=O + [O]CCc1cccs1      100.0
C-O   CC([O])=O + [CH2]Cc1cccs1                  89.4
C-C   [CH2]OC(C)=O + [CH2]c1cccs1                74.9
C-C   [CH2]COC(C)=O + [c]1cccs1                  108.9
C-H   [CH2]C(=O)OCCc1cccs1 + hydrogen atom, [H]  98.5
C-H   CC(=O)O[CH]Cc1cccs1 + hydrogen atom, [H]   98.4
C-H   CC(=O)OC[CH]c1cccs1 + hydrogen atom, [H]   86.1
C-H   CC(=O)OCCc1[c]ccs1 + hydrogen atom, [H]    115.4
C-H   CC(=O)OCCc1c[c]cs1 + hydrogen atom, [H]    115.4
C-H   CC(=O)OCCc1cc[c]s1 + hydrogen atom, [H]    117.7

CC(=O)OCCc1ccncc1:

bond  radicals formed                             enthalpy of homolysis (kcal/mol)
C-C   methyl radical, [CH3] + O=[C]OCCc1ccncc1    94.7
C-O   acetyl radical, C[C]=O + [O]CCc1ccncc1      100.1
C-O   CC([O])=O + [CH2]Cc1ccncc1                  89.7
C-C   [CH2]OC(C)=O + [CH2]c1ccncc1                78.5
C-C   [CH2]COC(C)=O + [c]1ccncc1                  103.7
C-H   [CH2]C(=O)OCCc1ccncc1 + hydrogen atom, [H]  98.5
C-H   CC(=O)O[CH]Cc1ccncc1 + hydrogen atom, [H]   98.4
C-H   CC(=O)OC[CH]c1ccncc1 + hydrogen atom, [H]   89.9
C-H   CC(=O)OCCc1[c]cncc1 + hydrogen atom, [H]    113.1
C-H   CC(=O)OCCc1c[c]ncc1 + hydrogen atom, [H]    107.3

CC(C)(C)CCC#N:

bond  radicals formed                           enthalpy of homolysis (kcal/mol)
C-C   methyl radical, [CH3] + C[C](C)CCC#N      86.7
C-C   tert-butyl radical, C[C](C)C + [CH2]CC#N  87.4
C-C   [CH2]C(C)(C)C + [CH2]C#N                  83.2
C-C   [CH2]CC(C)(C)C + [C]#N                    120.7
C-H   [CH2]C(C)(C)CCC#N + hydrogen atom, [H]    101.8
C-H   CC(C)(C)[CH]CC#N + hydrogen atom, [H]     100.4
C-H   CC(C)(C)C[CH]C#N + hydrogen atom, [H]     91.9

CC(C)(C)CCC(=O)O:

bond  radicals formed                              enthalpy of homolysis (kcal/mol)
C-C   methyl radical, [CH3] + C[C](C)CCC(=O)O      87.1
C-C   tert-butyl radical, C[C](C)C + [CH2]CC(=O)O  86.1
C-C   [CH2]C(C)(C)C + [CH2]C(=O)O                  85.9
C-C   [CH2]CC(C)(C)C + O=[C]O                      92.5
C-O   CC(C)(C)CC[C]=O + hydroxyl radical, [OH]     109.3
C-H   [CH2]C(C)(C)CCC(=O)O + hydrogen atom, [H]    101.8
C-H   CC(C)(C)[CH]CC(=O)O + hydrogen atom, [H]     99.7
C-H   CC(C)(C)C[CH]C(=O)O + hydrogen atom, [H]     92.7
O-H   CC(C)(C)CCC([O])=O + hydrogen atom, [H]      109.5

CC(C)(C)CCCN:

bond  radicals formed                          enthalpy of homolysis (kcal/mol)
C-C   methyl radical, [CH3] + C[C](C)CCCN      86.9
C-C   tert-butyl radical, C[C](C)C + [CH2]CCN  85.7
C-C   [CH2]C(C)(C)C + [CH2]CN                  88.9
C-C   [CH2]CC(C)(C)C + [CH2]N                  81.2
C-N   [CH2]CCC(C)(C)C + amino radical, [NH2]   85.5
C-H   [CH2]C(C)(C)CCCN + hydrogen atom, [H]    102.0
C-H   CC(C)(C)[CH]CCN + hydrogen atom, [H]     99.1
C-H   CC(C)(C)C[CH]CN + hydrogen atom, [H]     98.6
C-H   CC(C)(C)CC[CH]N + hydrogen atom, [H]     92.2
N-H   CC(C)(C)CCC[NH] + hydrogen atom, [H]     99.3

CC(C)(C)CCCO:

bond  radicals formed                           enthalpy of homolysis (kcal/mol)
C-C   methyl radical, [CH3] + C[C](C)CCCO       86.7
C-C   tert-butyl radical, C[C](C)C + [CH2]CCO   85.8
C-C   [CH2]C(C)(C)C + [CH2]CO                   88.9
C-C   [CH2]CC(C)(C)C + [CH2]O                   85.5
C-O   [CH2]CCC(C)(C)C + hydroxyl radical, [OH]  94.1
C-H   [CH2]C(C)(C)CCCO + hydrogen atom, [H]     101.9
C-H   CC(C)(C)[CH]CCO + hydrogen atom, [H]      98.7
C-H   CC(C)(C)C[CH]CO + hydrogen atom, [H]      98.3
C-H   CC(C)(C)CC[CH]O + hydrogen atom, [H]      95.0
O-H   CC(C)(C)CCC[O] + hydrogen atom, [H]       104.5

CC(C)(C)CCCc1ccccc1:

bond  radicals formed                                 enthalpy of homolysis (kcal/mol)
C-C   methyl radical, [CH3] + C[C](C)CCCc1ccccc1      86.9
C-C   tert-butyl radical, C[C](C)C + [CH2]CCc1ccccc1  86.0
C-C   [CH2]C(C)(C)C + [CH2]Cc1ccccc1                  89.5
C-C   [CH2]CC(C)(C)C + benzyl radical, [CH2]c1ccccc1  76.7
C-C   [CH2]CCC(C)(C)C + phenyl radical, [c]1ccccc1    102.9
C-H   [CH2]C(C)(C)CCCc1ccccc1 + hydrogen atom, [H]    102.5
C-H   CC(C)(C)[CH]CCc1ccccc1 + hydrogen atom, [H]     99.2
C-H   CC(C)(C)C[CH]Cc1ccccc1 + hydrogen atom, [H]     98.2
C-H   CC(C)(C)CC[CH]c1ccccc1 + hydrogen atom, [H]     88.1
C-H   CC(C)(C)CCCc1[c]cccc1 + hydrogen atom, [H]      112.4
C-H   CC(C)(C)CCCc1c[c]ccc1 + hydrogen atom, [H]      112.4
C-H   CC(C)(C)CCCc1cc[c]cc1 + hydrogen atom, [H]      112.9

CC(C)(C)CCCl:

bond  radicals formed                          enthalpy of homolysis (kcal/mol)
C-C   methyl radical, [CH3] + C[C](C)CCCl      86.4
C-C   tert-butyl radical, C[C](C)C + [CH2]CCl  85.6
C-C   [CH2]C(C)(C)C + [CH2]Cl                  88.2
C-Cl  [CH2]CC(C)(C)C + chlorine atom, [Cl]     84.2
C-H   [CH2]C(C)(C)CCCl + hydrogen atom, [H]    101.8
C-H   CC(C)(C)[CH]CCl + hydrogen atom, [H]     98.4
C-H   CC(C)(C)C[CH]Cl + hydrogen atom, [H]     96.6